Isomers, calculated (gas phase, 298.15 K)

**C10H11NO2S2 (±0.7 kcal/mol)**

isomer	relative enthalpy (kcal/mol)
CSc1c[nH]c2cc(S(C)(=O)=O)ccc12	0.0
CCc1cc(O)sc1COc1ccns1	23.9
C#Cc1cccc(S(=O)(=O)NCSC)c1	45.5
C#Cc1nc2c(o1)C[C@H](OCS)C[C@H]2S	52.4
C=CCSSCc1ccc([N+](=O)[O-])cc1	67.2

**C14H21N3O2 (±0.3 kcal/mol)**

isomer	relative enthalpy (kcal/mol)
CCO[C@H](C)c1cnc(C(=O)N[C@@H]2CCN2)cc1C	0.0
CCO[C@H](C)c1cnc(C(=O)N[C@H]2CCN2)cc1C	2.4

**C7H11N3O2 (±0.2 kcal/mol)**

isomer	relative enthalpy (kcal/mol)
CO[C@H]1CCC[C@@H]1C(=O)N=[N+]=[N-]	0.0
CO[C@H]1CCC[C@H]1C(=O)N=[N+]=[N-]	0.6

**C7H12N2O2 (±0.2 kcal/mol)**

isomer	relative enthalpy (kcal/mol)
C=CO[C@H](/C=C\N)NC(C)=O	0.0
C=CO[C@H](/C=C/N)NC(C)=O	2.8

**C12H17NO4S (±0.8 kcal/mol)**

isomer	relative enthalpy (kcal/mol)
CC(=O)Oc1cccc(S(=O)(=O)NCC(C)C)c1	0.0
COc1ccc(CC(=O)N(C)CS(C)(=O)=O)cc1	13.6

**C19H25N3 (±0.3 kcal/mol)**

isomer	relative enthalpy (kcal/mol)
Nc1ccc2ccc(CCC[C@H]3CNC[C@@H]4CC[C@H]34)nc2c1	0.0
Nc1ccc2ccc(CCC[C@H]3CNC[C@H]4CC[C@@H]34)nc2c1	0.3
Nc1ccc2ccc(CCC[C@H]3CNC[C@H]4CC[C@H]34)nc2c1	5.5
Nc1ccc2ccc(CCC[C@H]3CNC[C@@H]4CC[C@@H]34)nc2c1	8.8

**C7H10FNOS (±0.5 kcal/mol)**

isomer	relative enthalpy (kcal/mol)
N[C@](O)(CF)Cc1cccs1	0.0
N[C@](O)(CCF)c1cccs1	1.1
CSc1cc(N(C)C)oc1F	32.1

**C15H15N (±0.3 kcal/mol)**

isomer	relative enthalpy (kcal/mol)
C=CC/C=C(/c1ccc(C#N)cc1)C1CC1	0.0
C=CC/C=C(\c1ccc(C#N)cc1)C1CC1	0.3